Isomers, computed (gas phase, 298.15 K)

C8H7NOS (±0.9 kJ/mol)

| isomer | relative enthalpy (kJ/mol) |
| --- | --- |
| N#CC/C(O)=C\c1cccs1 | 11 |
| N#CC/C(O)=C/c1cccs1 | 0 |

C10H14OS (±0.9 kJ/mol)

| isomer | relative enthalpy (kJ/mol) |
| --- | --- |
| C[S@@](=O)/C=C/C=C\C=C/C1CC1 | 5 |
| C[S@@](=O)/C=C/C=C\C=C\C1CC1 | 5 |
| C[S@@](=O)/C=C/C=C/C=C\C1CC1 | 5 |
| C[S@@](=O)/C=C/C=C/C=C/C1CC1 | 0 |

C8H11N3O2S (±1 kJ/mol)

| isomer | relative enthalpy (kJ/mol) |
| --- | --- |
| CO[C@@]1(Cn2cncn2)S[C@H]1C(C)=O | 4 |
| CO[C@@]1(Cn2cncn2)S[C@@H]1C(C)=O | 0 |

C4H5BN2O3 (±1.9 kJ/mol)

| isomer | relative enthalpy (kJ/mol) |
| --- | --- |
| N#CCC(=O)/N=C/B(O)O | 114 |
| N#C/C=N\C(=O)CB(O)O | 109 |
| OB(O)c1nccnc1O | 21 |
| OB(O)c1nccc(O)n1 | 0 |